## Computed conformers of C(/Cc1ccon1)=N\[C@]12CCCC[C@@H]1OCC2 (isolated molecules, atoms numbered as in the SMILES, hydrogens last, ±0.1 kcal/mol)

| conformer | shape | relative energy (kcal/mol) |
| --- | --- | --- |
| 1 | N8-C1-C2-C3 103°; C1-C2-C3-C4 -64°; C1-N8-C9-C10 -81°; N8 on C9 axial; C17 on C9 equatorial; O15 on C14 equatorial | 0.00 |
| 2 | N8-C1-C2-C3 -113°; C1-C2-C3-C4 63°; C1-N8-C9-C10 150°; N8 on C9 axial; C17 on C9 equatorial; O15 on C14 equatorial | 0.14 |
| 3 | N8-C1-C2-C3 -109°; C1-C2-C3-C4 69°; C1-N8-C9-C10 -71°; N8 on C9 axial; C17 on C9 equatorial; O15 on C14 equatorial | 0.37 |
| 4 | N8-C1-C2-C3 -103°; C1-C2-C3-C4 70°; C1-N8-C9-C10 -67°; N8 on C9 axial; C17 on C9 equatorial; O15 on C14 equatorial | 0.42 |
| 5 | N8-C1-C2-C3 119°; C1-C2-C3-C4 169°; C1-N8-C9-C10 147°; N8 on C9 axial; C17 on C9 equatorial; O15 on C14 equatorial | 0.44 |